Acidities of CC(=O)C(N)C(=O)OCC#N, computed (isolated molecules, 298.15 K, ±2 kJ/mol):

ion formed: atom, deprotonation enthalpy (kJ/mol)
CC(=O)[C-](N)C(=O)OCC#N: C, 1391
[CH2-]C(=O)C(N)C(=O)OCC#N: C, 1466
CC(=O)C(N)C(=O)O[CH-]C#N: C, 1497
CC(=O)C([NH-])C(=O)OCC#N: N, 1549